A relaxed molecule: computed positions (Å); atoms in no particular order

24
C8H12N2O2
H -2.309 -0.450 0.564
H -0.716 -3.669 0.148
C 0.187 -0.629 -0.318
H 1.398 1.212 -1.311
H -0.623 1.120 0.647
H 2.214 3.186 -2.104
C -0.406 0.768 -0.365
O 1.295 -0.852 -0.784
H 0.976 -3.421 4.013
H 0.876 -2.981 -0.205
H -2.487 -2.181 0.821
O -0.787 3.437 -0.782
C 0.401 -3.127 1.840
C 1.335 3.769 -1.840
C -1.818 -1.332 0.957
C 0.008 -2.910 0.444
N 0.536 1.634 -1.011
C 0.699 -3.282 2.997
H 0.915 4.216 -2.738
N -0.583 -1.596 0.245
H -1.642 -1.201 2.026
H -1.356 0.764 -0.903
C 0.265 2.950 -1.167
H 1.622 4.577 -1.172

SMILES: C#CCN(C)C(=O)CNC(C)=O